Reaction enthalpies from bond strengths (calculated, isolated molecules, 298.15 K, bond dissociation enthalpies in kcal/mol, ±0.5 kcal/mol):

C#CCC(=O)OCCN + chlorine, ClCl -> NCCOC(=O)CCl + chloroacetylene, C#CCl; broken C-C in C#CCC(=O)OCCN 118.8, Cl-Cl in chlorine, ClCl 57.8; formed C-Cl in NCCOC(=O)CCl 76.4, C-Cl in chloroacetylene, C#CCl 109.6; ΔH 176.6 - 186.0 = -9.4 kcal/mol

C#CCC(=O)OCCO + hydrogen bromide, Br -> C#CCC(=O)OCBr + methanol, CO; broken C-C in C#CCC(=O)OCCO 87.7, Br-H in hydrogen bromide, Br 87.2; formed C-Br in C#CCC(=O)OCBr 67.8, C-H in methanol, CO 96.0; ΔH 174.9 - 163.8 = 11.1 kcal/mol

C#CCC(=O)OCN + chloromethane, CCl -> propyne, C#CC + NCOC(=O)CCl; broken C-C in C#CCC(=O)OCN 118.6, C-Cl in chloromethane, CCl 83.6; formed C-C in propyne, C#CC 126.2, C-Cl in NCOC(=O)CCl 76.4; ΔH 202.2 - 202.6 = -0.4 kcal/mol

C#CCC(=O)OCO + chlorine, ClCl -> O=C(CCl)OCO + chloroacetylene, C#CCl; broken C-C in C#CCC(=O)OCO 118.5, Cl-Cl in chlorine, ClCl 57.8; formed C-Cl in O=C(CCl)OCO 76.0, C-Cl in chloroacetylene, C#CCl 109.6; ΔH 176.3 - 185.6 = -9.3 kcal/mol

C#CCC(=O)OCOC + hydrogen fluoride, F -> C#CCC(=O)F + COCO; broken C-O in C#CCC(=O)OCOC 96.1, F-H in hydrogen fluoride, F 136.3; formed C-F in C#CCC(=O)F 120.7, O-H in COCO 105.0; ΔH 232.4 - 225.7 = 6.7 kcal/mol